Conformers (computed, isolated molecules, atoms numbered as in the SMILES, hydrogens last, ±0.004 eV)

**CC(C)(C)[C@H]1CC[C@H](NC(=O)n2ccnc2)[C@H]1C(N)=O**

conformer	shape	relative energy (eV)
1	C1-C2-C5-C6 -41°; C7-C8-N9-C10 175°; C8-N9-C10-O11 2°; N9-C10-N12-C13 -12°; C8-C17-C18-N19 -93°; hydrogen bond N19-H···O11 2.18 Å	0.000
2	C1-C2-C5-C6 60°; C7-C8-N9-C10 173°; C8-N9-C10-O11 4°; N9-C10-N12-C13 -9°; C8-C17-C18-N19 -121°	0.009
3	C1-C2-C5-C6 -60°; C7-C8-N9-C10 171°; C8-N9-C10-O11 5°; N9-C10-N12-C13 168°; C8-C17-C18-N19 -122°	0.014
4	C1-C2-C5-C6 -58°; C7-C8-N9-C10 -65°; C8-N9-C10-O11 -5°; N9-C10-N12-C13 0°; C8-C17-C18-N19 -134°	0.089

**CC(C)(C)[C@H]1CC[C@H](NC(=O)n2ccnc2)[C@@H]1C(N)=O**

conformer	shape	relative energy (eV)
1	C1-C2-C5-C6 -62°; C7-C8-N9-C10 167°; C8-N9-C10-O11 -5°; N9-C10-N12-C13 7°; C8-C17-C18-N19 101°	0.000
2	C1-C2-C5-C6 -62°; C7-C8-N9-C10 169°; C8-N9-C10-O11 -5°; N9-C10-N12-C13 -171°; C8-C17-C18-N19 102°	0.010
3	C1-C2-C5-C6 175°; C7-C8-N9-C10 139°; C8-N9-C10-O11 -8°; N9-C10-N12-C13 1°; C8-C17-C18-N19 165°; hydrogen bond N9-H···O20 2.08 Å	0.034
4	C1-C2-C5-C6 175°; C7-C8-N9-C10 105°; C8-N9-C10-O11 2°; N9-C10-N12-C13 172°; C8-C17-C18-N19 167°; hydrogen bond N9-H···O20 2.04 Å	0.043

**CC(C)(C)[C@H]1CC[C@@H](NC(=O)n2ccnc2)[C@H]1C(N)=O**

conformer	shape	relative energy (eV)
1	C1-C2-C5-C6 -59°; C7-C8-N9-C10 -168°; C8-N9-C10-O11 8°; N9-C10-N12-C13 -7°; C8-C17-C18-N19 -128°	0.000
2	C1-C2-C5-C6 -60°; C7-C8-N9-C10 -169°; C8-N9-C10-O11 7°; N9-C10-N12-C13 172°; C8-C17-C18-N19 -126°	0.010
3	C1-C2-C5-C6 179°; C7-C8-N9-C10 -168°; C8-N9-C10-O11 14°; N9-C10-N12-C13 -170°; C8-C17-C18-N19 -127°	0.020
4	C1-C2-C5-C6 60°; C7-C8-N9-C10 -166°; C8-N9-C10-O11 15°; N9-C10-N12-C13 -167°; C8-C17-C18-N19 -127°	0.022
5	C1-C2-C5-C6 173°; C7-C8-N9-C10 -72°; C8-N9-C10-O11 8°; N9-C10-N12-C13 176°; C8-C17-C18-N19 -130°; hydrogen bond N9-H···O20 1.90 Å	0.117

**CC(C)(C)[C@H]1CC[C@@H](NC(=O)n2ccnc2)[C@@H]1C(N)=O**

conformer	shape	relative energy (eV)
1	C1-C2-C5-C6 179°; C7-C8-N9-C10 -177°; C8-N9-C10-O11 1°; N9-C10-N12-C13 3°; C8-C17-C18-N19 77°; hydrogen bond N19-H···O11 2.08 Å	0.000
2	C1-C2-C5-C6 60°; C7-C8-N9-C10 -177°; C8-N9-C10-O11 3°; N9-C10-N12-C13 169°; C8-C17-C18-N19 75°; hydrogen bond N19-H···O11 2.09 Å	0.004
3	C1-C2-C5-C6 60°; C7-C8-N9-C10 -177°; C8-N9-C10-O11 0°; N9-C10-N12-C13 -167°; C8-C17-C18-N19 78°; hydrogen bond N19-H···O11 2.10 Å	0.005
4	C1-C2-C5-C6 -54°; C7-C8-N9-C10 -71°; C8-N9-C10-O11 9°; N9-C10-N12-C13 174°; C8-C17-C18-N19 -105°; hydrogen bond N9-H···O20 2.08 Å	0.149
5	C1-C2-C5-C6 61°; C7-C8-N9-C10 -172°; C8-N9-C10-O11 1°; N9-C10-N12-C13 -168°; C8-C17-C18-N19 72°; hydrogen bond N19-H···O11 1.95 Å	0.167

**CC(C)(C)[C@H]1CC[C@@H](NCc2cccnn2)Cc2ccncc2C1**

conformer	shape	relative energy (eV)
1	C1-C2-C5-C6 54°; C7-C8-N9-C10 -170°; C8-N9-C10-C11 56°; N9-C10-C11-C12 -126°	0.000
2	C1-C2-C5-C6 -68°; C7-C8-N9-C10 -50°; C8-N9-C10-C11 84°; N9-C10-C11-C12 62°	0.052
3	C1-C2-C5-C6 -46°; C7-C8-N9-C10 -163°; C8-N9-C10-C11 72°; N9-C10-C11-C12 51°	0.067
4	C1-C2-C5-C6 -64°; C7-C8-N9-C10 -169°; C8-N9-C10-C11 169°; N9-C10-C11-C12 -76°	0.107

**CC(C)(C)[C@H]1CC[C@@H](NN)[C@@H](O)C1**

conformer	shape	relative energy (eV)
1	C1-C2-C5-C6 176°; C7-C8-N9-N10 -157°; C8-N9-N10-H30 35°; C8-C11-O12-H33 177°; C2 on C5 equatorial; N9 on C8 axial; O12 on C11 equatorial	0.000
2	C1-C2-C5-C6 173°; C7-C8-N9-N10 -70°; C8-N9-N10-H30 -88°; C8-C11-O12-H33 39°; C2 on C5 equatorial; N9 on C8 axial; O12 on C11 equatorial	0.055
3	C1-C2-C5-C6 50°; C7-C8-N9-N10 -163°; C8-N9-N10-H30 -84°; C8-C11-O12-H33 -16°	0.088
4	C1-C2-C5-C6 175°; C7-C8-N9-N10 73°; C8-N9-N10-H30 -154°; C8-C11-O12-H33 -176°; C2 on C5 equatorial; N9 on C8 axial; O12 on C11 equatorial	0.102
5	C1-C2-C5-C6 -72°; C7-C8-N9-N10 -163°; C8-N9-N10-H30 83°; C8-C11-O12-H33 -31°	0.135